Computed reaction enthalpies from bond strengths (gas phase, 298.15 K, bond dissociation enthalpies in kJ/mol, from a machine-learned potential, ±2 kJ/mol)

CC(C)C1CCCCC1C(C)(C)C + hydrogen sulfide, S -> CC(C)(C)S + isopropylcyclohexane, CC(C)C1CCCCC1: ΔH -17 kJ/mol
  broken: C-C in CC(C)C1CCCCC1C(C)(C)C 320, S-H in hydrogen sulfide, S 380
  formed: C-S in CC(C)(C)S 305, C-H in isopropylcyclohexane, CC(C)C1CCCCC1 412

CC(C)C1CCCCC1C=O + hydrogen, [H][H] -> formaldehyde, C=O + isopropylcyclohexane, CC(C)C1CCCCC1: ΔH -1 kJ/mol
  broken: C-C in CC(C)C1CCCCC1C=O 344, H-H in hydrogen, [H][H] 435
  formed: C-H in formaldehyde, C=O 368, C-H in isopropylcyclohexane, CC(C)C1CCCCC1 412

CC(C)C1CCCCC1S + hydrogen fluoride, F -> CC(C)F + mercaptocyclohexane, SC1CCCCC1: ΔH 28 kJ/mol
  broken: C-C in CC(C)C1CCCCC1S 354, F-H in hydrogen fluoride, F 570
  formed: C-F in CC(C)F 482, C-H in mercaptocyclohexane, SC1CCCCC1 414